Distorted molecules: computed positions (Å) and forces (eV/Å, ±0.009); atoms in the order of the SMILES, hydrogens last

# CC(C)(C)/C=C\C=N\C1CCC1

Energy above the relaxed shape: 0.966 eV

atom x y z Fx Fy Fz
C1 1.213 -0.945 -2.388 -0.057 -0.066 -0.193
C2 -0.215 -1.487 -2.279 -0.561 1.336 1.155
C3 -0.287 -2.577 -1.204 -0.047 -0.104 -0.210
C4 -0.728 -1.956 -3.573 4.901 -5.485 -1.444
C5 -1.204 -0.372 -1.997 0.024 0.623 0.887
C6 -1.279 0.465 -0.948 -0.113 0.091 -0.022
C7 -0.408 0.513 0.217 -0.017 0.028 0.024
N8 -0.606 1.386 1.129 0.022 -0.021 -0.003
C9 0.290 1.378 2.254 -0.011 0.000 -0.021
C10 -0.358 1.386 3.654 0.026 -0.028 0.025
C11 0.744 2.369 4.106 -0.001 0.009 0.028
C12 0.955 2.722 2.618 -0.007 0.004 -0.005
H13 1.898 -1.753 -2.651 -0.017 -0.024 -0.026
H14 1.556 -0.504 -1.453 -0.063 -0.027 -0.014
H15 1.276 -0.179 -3.161 0.006 -0.002 0.007
H16 0.379 -3.400 -1.467 -0.011 0.010 -0.030
H17 0.008 -2.205 -0.225 -0.006 0.044 -0.041
H18 -1.300 -2.970 -1.123 -0.006 -0.002 0.010
H19 -0.551 -1.377 -4.423 -0.269 1.479 -0.992
H20 -1.599 -2.531 -3.589 -1.786 -0.186 0.209
H21 0.100 -2.924 -3.873 -2.021 2.263 0.597
H22 -1.961 -0.233 -2.762 0.003 0.046 0.068
H23 -2.069 1.206 -0.934 0.016 0.003 0.021
H24 0.412 -0.204 0.301 0.010 -0.004 0.004
H25 1.043 0.582 2.181 0.003 -0.002 -0.002
H26 -0.457 0.434 4.171 -0.003 0.017 -0.009
H27 -1.327 1.878 3.597 -0.017 0.008 0.000
H28 1.604 1.844 4.519 -0.011 0.006 -0.004
H29 0.460 3.172 4.783 0.008 -0.016 -0.013
H30 0.304 3.539 2.311 0.000 0.001 -0.002
H31 1.965 2.902 2.257 0.005 0.001 0.000

# C=C/C=C(/OC(F)(F)F)C(=O)COC

Energy above the relaxed shape: 0.653 eV

atom x y z Fx Fy Fz
C1 0.051 -1.071 3.840 -6.758 -0.451 -8.523
C2 0.203 -0.496 2.560 0.669 -0.702 2.777
C3 -0.757 -0.608 1.480 -0.022 -0.237 0.609
C4 -0.642 -0.067 0.253 0.064 0.053 -0.067
O5 -1.598 -0.206 -0.758 0.054 0.008 0.066
C6 -2.638 -1.053 -0.633 -0.056 -0.044 0.006
F7 -3.301 -1.027 -1.772 0.003 0.001 0.000
F8 -2.252 -2.306 -0.397 0.008 0.013 -0.001
F9 -3.473 -0.701 0.345 0.013 0.009 -0.013
C10 0.487 0.762 -0.263 0.006 0.019 -0.008
O11 1.409 1.099 0.445 -0.003 -0.001 -0.021
C12 0.417 1.163 -1.733 -0.011 0.000 0.020
O13 1.488 1.957 -2.128 -0.007 0.006 -0.007
C14 2.679 1.219 -2.326 0.017 -0.014 0.026
H15 0.673 -1.000 4.555 4.359 0.534 4.892
H16 -0.940 -1.643 3.923 1.714 0.746 0.487
H17 1.105 0.069 2.391 -0.022 0.064 -0.202
H18 -1.640 -1.189 1.707 -0.022 -0.011 -0.005
H19 -0.499 1.734 -1.890 0.004 -0.002 -0.002
H20 0.335 0.253 -2.341 -0.006 -0.005 -0.011
H21 3.041 0.787 -1.392 -0.011 0.013 -0.026
H22 2.518 0.423 -3.059 0.008 0.006 0.000
H23 3.418 1.915 -2.711 -0.002 -0.007 0.004

# C=C[C@H](S/C=C\OC)[S@](C)=O

Energy above the relaxed shape: 6.289 eV

atom x y z Fx Fy Fz
C1 0.477 1.956 -2.415 -1.931 -2.155 7.414
C2 -0.278 0.790 -2.002 4.637 4.973 2.753
C3 -0.406 0.179 -0.551 1.536 2.153 -3.101
S4 -0.727 -1.599 -0.742 1.190 0.903 1.912
C5 -0.156 -2.059 0.944 -11.438 -3.836 -4.762
C6 0.879 -1.812 1.535 1.984 -2.579 7.973
O7 1.754 -1.101 1.085 9.320 4.605 -1.779
C8 3.050 -1.134 1.941 -4.746 9.900 -0.598
S9 -1.646 1.158 0.369 -7.230 -24.119 -2.321
C10 -3.011 0.889 -0.891 0.888 -1.565 3.523
O11 -1.314 2.350 0.610 6.074 21.756 2.714
H12 0.784 2.584 -1.404 -0.087 -1.536 -2.798
H13 0.327 2.565 -3.238 -0.183 0.388 -1.946
H14 -0.785 0.337 -2.695 -2.869 -2.742 -3.868
H15 0.545 0.442 -0.053 -0.391 -0.649 0.019
H16 -1.024 -2.636 1.410 1.741 0.813 -0.319
H17 1.008 -2.161 2.598 -0.303 0.105 -0.905
H18 3.714 -0.274 1.581 -0.871 -1.735 -0.095
H19 3.435 -1.993 1.985 2.898 -6.748 0.085
H20 2.681 -0.710 2.912 0.453 -0.978 -0.547
H21 -2.740 1.423 -1.671 0.724 2.795 -3.939
H22 -3.148 -0.147 -1.163 0.131 -0.253 0.376
H23 -3.799 1.280 -0.323 -1.526 0.503 0.209

# CC#Cc1cc(-c2ccco2)on1

Energy above the relaxed shape: 0.516 eV

atom x y z Fx Fy Fz
C1 -1.405 2.303 4.585 -1.306 0.215 -1.273
C2 -1.106 1.867 3.198 0.084 0.030 0.805
C3 -0.825 1.472 2.092 -0.284 0.323 0.197
C4 -0.534 1.040 0.773 -0.555 1.750 0.168
C5 0.028 -0.175 0.435 0.645 -1.124 -2.049
C6 0.158 -0.137 -0.938 -0.525 1.521 0.633
C7 0.651 -0.980 -2.004 0.106 -1.234 4.713
C8 0.746 -0.904 -3.298 -0.734 1.465 -3.008
C9 1.273 -2.144 -3.735 0.257 0.549 -3.556
C10 1.475 -2.870 -2.674 1.130 -2.869 3.309
O11 1.127 -2.217 -1.518 -0.473 1.097 -1.363
O12 -0.301 1.069 -1.329 -0.074 0.304 -1.517
N13 -0.752 1.848 -0.285 0.560 -1.668 1.011
H14 -1.482 1.456 5.244 0.200 -0.291 0.233
H15 -2.415 2.786 4.581 0.891 -0.231 0.074
H16 -0.672 3.010 4.935 0.219 0.166 0.160
H17 0.337 -0.987 1.019 0.142 -0.658 0.924
H18 0.375 -0.063 -3.897 0.411 -0.548 0.296
H19 1.513 -2.440 -4.766 -0.263 0.248 0.746
H20 1.900 -3.874 -2.471 -0.432 0.952 -0.504

# Nc1ccc(CO[SiH2]OC(F)(F)F)cc1

Energy above the relaxed shape: 6.676 eV

atom x y z Fx Fy Fz
N1 3.140 2.835 -0.328 -7.726 -1.940 4.766
C2 2.267 1.665 0.051 0.938 0.246 -7.645
C3 2.048 1.353 1.304 0.938 0.485 6.332
C4 1.393 0.203 1.811 -1.680 0.444 -9.582
C5 0.690 -0.497 0.565 3.254 0.710 4.687
C6 -0.164 -1.610 0.801 -0.458 11.826 17.822
O7 -1.461 -1.210 1.288 -0.400 -0.884 -0.278
Si8 -2.428 -0.195 0.563 3.856 1.944 -4.993
O9 -2.368 -0.498 -1.208 -1.824 -1.193 2.900
C10 -3.177 -1.559 -1.724 3.583 5.089 1.621
F11 -4.425 -1.165 -1.694 -0.952 -1.120 0.009
F12 -2.726 -1.599 -2.927 -0.493 -1.685 -2.455
F13 -2.922 -2.652 -1.061 -0.935 -1.237 0.048
C14 1.070 -0.302 -0.730 -1.844 -0.853 0.630
C15 1.731 0.769 -1.076 3.558 5.659 0.415
H16 3.701 2.958 0.415 2.801 0.872 2.444
H17 3.498 2.704 -1.138 3.281 -0.918 -6.242
H18 2.551 2.105 2.036 -0.945 -1.429 -0.900
H19 1.020 -0.007 2.716 -0.765 -0.602 3.310
H20 -0.146 -2.279 0.308 -0.399 -14.737 -12.343
H21 0.128 -2.138 1.915 0.183 1.063 -2.908
H22 -3.622 -0.181 1.118 -3.676 -0.351 1.568
H23 -1.882 1.194 0.415 -0.175 -0.412 0.419
H24 0.592 -0.882 -1.467 -0.381 -0.801 -0.824
H25 1.840 1.057 -2.152 0.261 -0.177 1.198

# C=C(C)COP(OC)OC

Energy above the relaxed shape: 0.426 eV

atom x y z Fx Fy Fz
C1 2.590 -0.353 -0.482 0.805 -0.450 -2.359
C2 1.965 -0.292 0.674 -0.601 -0.456 -0.503
C3 2.585 0.234 1.903 -0.344 2.424 -0.899
C4 0.555 -0.769 0.787 0.121 0.050 3.041
O5 0.030 -1.271 -0.368 -0.872 -0.948 -1.758
P6 -1.373 -0.817 -1.022 -0.270 0.417 1.542
O7 -1.203 0.810 -0.967 -0.596 -0.238 0.128
C8 -0.535 1.442 -2.046 0.102 1.625 1.072
O9 -2.338 -0.920 0.354 2.050 -0.319 -1.211
C10 -3.657 -0.494 0.225 -0.922 -1.367 0.060
H11 2.143 -0.806 -1.415 0.346 0.644 1.349
H12 3.620 0.003 -0.603 -0.413 -0.136 0.206
H13 2.655 -0.495 2.646 0.029 -1.058 1.385
H14 1.988 1.115 2.243 0.330 -0.753 0.169
H15 3.569 0.633 1.671 0.147 -0.163 0.089
H16 -0.056 0.048 1.196 0.033 -0.049 -0.172
H17 0.519 -1.568 1.588 0.033 0.619 -0.737
H18 0.529 1.376 -1.884 0.410 0.091 0.022
H19 -0.759 0.984 -2.967 -0.459 -0.480 -1.246
H20 -0.837 2.526 -2.045 0.244 -1.165 -0.092
H21 -4.189 -0.906 1.088 -0.039 0.285 -0.163
H22 -4.133 -0.899 -0.677 0.066 0.081 0.034
H23 -3.708 0.557 0.207 -0.200 1.344 0.041